# Calculated reaction thermochemistry (isolated molecules, 298.15 K, from a machine-learned potential, ±0.7 kcal/mol)

reaction	type	reaction enthalpy (kcal/mol)
CC(C)(C)c1nc(C#N)cs1 + nitric acid, O[N+](=O)[O-] → CC(C)(C)c1nc(C#N)c([N+](=O)[O-])s1 + water, O	nitration of the aromatic ring with nitric acid	-19.5
CC(C)(C)c1nc(C#N)cs1 + water, O → CC(C)(C)c1nc(C(N)=O)cs1	addition of water to the C≡N bond	-23.5
CC(C)(C)c1nc(C(=O)O)cs1 → CC(C)(C)c1nccs1 + carbon dioxide, O=C=O	loss of carbon dioxide	-3.9
CC(C)(C)c1nc(C(=O)O)cs1 + chlorine, ClCl → CC(C)(CCl)c1nc(C(=O)O)cs1 + hydrogen chloride, Cl	chlorination of a saturated carbon	-28.3
CC(C)(C)c1nc(C(N)=O)cs1 + methane, C → ethane, CC + CC(C)c1nc(C(N)=O)cs1	exchange of groups with methane	5.0
CC(C)(C)c1nc(C(N)=O)cs1 + nitric acid, O[N+](=O)[O-] → CC(C)(C)c1nc(C(N)=O)c([N+](=O)[O-])s1 + water, O	nitration of the aromatic ring with nitric acid	-15.7
CC(C)(C)c1nc(CN)cs1 + chlorine, ClCl → CC(C)(CCl)c1nc(CN)cs1 + hydrogen chloride, Cl	chlorination of a saturated carbon	-29.0
CC(C)(C)c1nc(CN)cs1 + methane, C → methylamine, CN + Cc1csc(C(C)(C)C)n1	exchange of groups with methane	4.1
CC(C)(C)c1nc(CO)cs1 + nitric acid, O[N+](=O)[O-] → CC(C)(C)c1nc(CO)c([N+](=O)[O-])s1 + water, O	nitration of the aromatic ring with nitric acid	-24.8
CC(C)(C)c1nc(CO)cs1 + methane, C → isobutane, CC(C)C + Cc1nc(CO)cs1	exchange of groups with methane	4.8
CC(C)(C)c1nc(Cc2ccccc2)cs1 + chlorine, ClCl → CC(C)(C)c1nc(C(Cl)c2ccccc2)cs1 + hydrogen chloride, Cl	chlorination of a saturated carbon	-27.8
CC(C)(C)c1nc(Cc2ccccc2)cs1 + nitric acid, O[N+](=O)[O-] → CC(C)(C)c1nc(Cc2ccccc2[N+](=O)[O-])cs1 + water, O	nitration of the aromatic ring with nitric acid	-29.3
CC(C)(C)c1nc(O)cs1 + methane, C → isobutane, CC(C)C + Cc1nc(O)cs1	exchange of groups with methane	4.7
CC(C)(C)c1nc(O)cs1 + chlorine, ClCl → CC(C)(C)c1nc(O)c(Cl)s1 + hydrogen chloride, Cl	chlorination of the aromatic ring	-23.7
CC(C)(C)c1nc(S(C)(=O)=O)cs1 + chlorine, ClCl → CC(C)(CCl)c1nc(S(C)(=O)=O)cs1 + hydrogen chloride, Cl	chlorination of a saturated carbon	-27.8
CC(C)(C)c1nc(S(C)(=O)=O)cs1 + nitric acid, O[N+](=O)[O-] → CC(C)(C)c1nc(S(C)(=O)=O)c([N+](=O)[O-])s1 + water, O	nitration of the aromatic ring with nitric acid	-15.8
CC(C)(C)c1nc(S)cs1 + nitric acid, O[N+](=O)[O-] → CC(C)(C)c1nc(S)c([N+](=O)[O-])s1 + water, O	nitration of the aromatic ring with nitric acid	-27.2
CC(C)(C)c1nc(S)cs1 + chlorine, ClCl → CC(C)(CCl)c1nc(S)cs1 + hydrogen chloride, Cl	chlorination of a saturated carbon	-29.0
CC(C)c1csc(Br)n1 + chlorine, ClCl → CC(CCl)c1csc(Br)n1 + hydrogen chloride, Cl	chlorination of a saturated carbon	-28.8
CC(C)c1csc(Br)n1 + chlorine, ClCl → CC(C)(Cl)c1csc(Br)n1 + hydrogen chloride, Cl	chlorination of a saturated carbon	-31.7
CC(C)c1csc(C(=O)O)n1 + chlorine, ClCl → CC(C)c1nc(C(=O)O)sc1Cl + hydrogen chloride, Cl	chlorination of the aromatic ring	-24.6
CC(C)c1csc(C(=O)O)n1 + methane, C → ethane, CC + CCc1csc(C(=O)O)n1	exchange of groups with methane	4.3
CC(C)c1csc(C(C)C)n1 + chlorine, ClCl → CC(C)c1nc(C(C)CCl)cs1 + hydrogen chloride, Cl	chlorination of a saturated carbon	-29.1
CC(C)c1csc(C(C)C)n1 + nitric acid, O[N+](=O)[O-] → CC(C)c1nc(C(C)C)c([N+](=O)[O-])s1 + water, O	nitration of the aromatic ring with nitric acid	-24.8